Conformers, computed (gas phase, atoms numbered as in the SMILES, hydrogens last, ±0.004 eV):

CN[C@@]12CCC[C@@](NO)(S(N)(=O)=O)[C@@H]1O[C@@H](/C=N/O)C2

conformer  shape                                                                                                                                                          energy above the lowest (eV)
1          C1-N2-C3-C4 61°; C6-C7-N8-O9 54°; C7-N8-O9-H32 54°; C6-C7-S10-N11 165°; C7-S10-N11-H33 -57°; hydrogen bond O9-H···O12 1.91 Å                                   0.000
2          C1-N2-C3-C4 48°; C6-C7-N8-O9 168°; C7-N8-O9-H32 84°; C6-C7-S10-N11 168°; C7-S10-N11-H33 60°; hydrogen bond O9-H···O15 2.05 Å; hydrogen bond N11-H···O9 2.22 Å  0.002
3          C1-N2-C3-C4 67°; C6-C7-N8-O9 62°; C7-N8-O9-H32 -128°; C6-C7-S10-N11 -50°; C7-S10-N11-H33 75°; hydrogen bond N11-H···O9 2.23 Å                                  0.029
4          C1-N2-C3-C4 -166°; C6-C7-N8-O9 50°; C7-N8-O9-H32 54°; C6-C7-S10-N11 -177°; C7-S10-N11-H33 -83°; hydrogen bond O9-H···O12 2.00 Å                                0.049
5          C1-N2-C3-C4 49°; C6-C7-N8-O9 76°; C7-N8-O9-H32 -119°; C6-C7-S10-N11 -158°; C7-S10-N11-H33 69°                                                                  0.150

CN[C@@]12CCC[C@@](NO)(S(N)(=O)=O)[C@@H]1O[C@@H](/C=N\O)C2

conformer  shape                                                                                                                                                                                                                                                                                          energy above the lowest (eV)
1          C1-N2-C3-C4 68°; C6-C7-N8-O9 52°; C7-N8-O9-H32 50°; C6-C7-S10-N11 -170°; C7-S10-N11-H33 -78°; hydrogen bond O9-H···O12 2.01 Å                                                                                                                                                                  0.000
2          C1-N2-C3-C4 171°; C6-C7-N8-O9 -43°; C7-N8-O9-H32 -85°; C6-C7-S10-N11 45°; C7-S10-N11-H33 53°; N2 on C3 axial; C20 on C3 equatorial; N8 on C7 equatorial; S10 on C7 axial; O15 on C14 axial; hydrogen bond N8-H···O13 2.21 Å; hydrogen bond O9-H···O15 2.07 Å; hydrogen bond N11-H···N2 1.99 Å  0.081
3          C1-N2-C3-C4 175°; C6-C7-N8-O9 67°; C7-N8-O9-H32 -121°; C6-C7-S10-N11 -45°; C7-S10-N11-H33 -87°                                                                                                                                                                                                 0.108
4          C1-N2-C3-C4 63°; C6-C7-N8-O9 -180°; C7-N8-O9-H32 105°; C6-C7-S10-N11 -75°; C7-S10-N11-H33 -109°; N2 on C3 axial; C20 on C3 equatorial; N8 on C7 equatorial; S10 on C7 axial; O15 on C14 axial; hydrogen bond N2-H···O13 2.17 Å                                                                 0.119
5          C1-N2-C3-C4 61°; C6-C7-N8-O9 70°; C7-N8-O9-H32 -117°; C6-C7-S10-N11 -150°; C7-S10-N11-H33 -133°                                                                                                                                                                                                0.126

CN[C@@]12CCC[C@@](NO)(S(N)(=O)=O)[C@@H]1O[C@H](/C=N\O)C2

conformer  shape                                                                                                                                                                                                                                                           energy above the lowest (eV)
1          C1-N2-C3-C4 49°; C6-C7-N8-O9 52°; C7-N8-O9-H32 51°; C6-C7-S10-N11 176°; C7-S10-N11-H33 80°; hydrogen bond O9-H···O12 1.93 Å; hydrogen bond N11-H···O15 2.24 Å                                                                                                   0.000
2          C1-N2-C3-C4 71°; C6-C7-N8-O9 180°; C7-N8-O9-H32 -109°; C6-C7-S10-N11 30°; C7-S10-N11-H33 -150°; N2 on C3 axial; C20 on C3 equatorial; N8 on C7 equatorial; S10 on C7 axial; O15 on C14 axial                                                                    0.037
3          C1-N2-C3-C4 -172°; C6-C7-N8-O9 59°; C7-N8-O9-H32 -126°; C6-C7-S10-N11 -56°; C7-S10-N11-H33 81°; N2 on C3 axial; C20 on C3 equatorial; N8 on C7 equatorial; S10 on C7 axial; O15 on C14 axial; hydrogen bond N2-H···O12 2.14 Å; hydrogen bond N11-H···O9 2.04 Å  0.065
4          C1-N2-C3-C4 61°; C6-C7-N8-O9 77°; C7-N8-O9-H32 -114°; C6-C7-S10-N11 -155°; C7-S10-N11-H33 66°; hydrogen bond N11-H···O9 2.29 Å                                                                                                                                  0.071

CN[C@@]12CCC[C@](NO)(S(N)(=O)=O)[C@H]1O[C@@H](/C=N/O)C2

conformer  shape                                                                                                                                                                                                                                                                                                                                  energy above the lowest (eV)
1          C1-N2-C3-C4 59°; C6-C7-N8-O9 -35°; C7-N8-O9-H32 -79°; C6-C7-S10-N11 -179°; C7-S10-N11-H33 -60°; N2 on C3 axial; C20 on C3 equatorial; N8 on C7 axial; S10 on C7 equatorial; O15 on C14 equatorial; hydrogen bond N8-H···N2 2.02 Å; hydrogen bond O9-H···O13 2.14 Å; hydrogen bond N11-H···O15 2.22 Å                                   0.000
2          C1-N2-C3-C4 59°; C6-C7-N8-O9 -34°; C7-N8-O9-H32 -80°; C6-C7-S10-N11 -179°; C7-S10-N11-H33 -59°; N2 on C3 axial; C20 on C3 equatorial; N8 on C7 axial; S10 on C7 equatorial; O15 on C14 equatorial; hydrogen bond N2-H···N18 2.30 Å; hydrogen bond N8-H···N2 2.01 Å; hydrogen bond O9-H···O12 2.16 Å; hydrogen bond N11-H···O15 2.20 Å  0.014
3          C1-N2-C3-C4 63°; C6-C7-N8-O9 33°; C7-N8-O9-H32 72°; C6-C7-S10-N11 179°; C7-S10-N11-H33 55°; N2 on C3 axial; C20 on C3 equatorial; N8 on C7 axial; S10 on C7 equatorial; O15 on C14 equatorial; hydrogen bond O9-H···N2 1.80 Å; hydrogen bond N11-H···O15 2.15 Å                                                                        0.107
4          C1-N2-C3-C4 60°; C6-C7-N8-O9 38°; C7-N8-O9-H32 59°; C6-C7-S10-N11 163°; C7-S10-N11-H33 124°; N2 on C3 axial; C20 on C3 equatorial; N8 on C7 axial; S10 on C7 equatorial; O15 on C14 equatorial; hydrogen bond O9-H···N2 1.81 Å                                                                                                         0.158
5          C1-N2-C3-C4 49°; C6-C7-N8-O9 -54°; C7-N8-O9-H32 -50°; C6-C7-S10-N11 -176°; C7-S10-N11-H33 48°; hydrogen bond O9-H···O12 1.91 Å; hydrogen bond N11-H···O15 2.21 Å                                                                                                                                                                       0.265

CN[C@@]12CCC[C@@](O)(CCO)[C@@]13[C@H](Cl)CC[C@]3(O)NCS2

conformer  shape                                                                                                                                                                                                                                                                                                                                                                                                                                       energy above the lowest (eV)
1          C1-N2-C3-C4 65°; C6-C7-O8-H32 -154°; C6-C7-C9-C10 -55°; C7-C9-C10-O11 -163°; C9-C10-O11-H37 -178°; N2 on C3 equatorial; S21 on C3 axial; O8 on C7 axial; C9 on C7 equatorial; C13 on C12 axial; C17 on C12 equatorial; N2 on C3 axial; C4 on C3 equatorial; C7 on C12 axial; C13 on C12 equatorial; C16 on C17 equatorial; O18 on C17 axial; hydrogen bond O8-H···N19 1.80 Å; hydrogen bond O18-H···N2 1.70 Å                               0.000
2          C1-N2-C3-C4 69°; C6-C7-O8-H32 -154°; C6-C7-C9-C10 -55°; C7-C9-C10-O11 88°; C9-C10-O11-H37 61°; N2 on C3 equatorial; S21 on C3 axial; O8 on C7 axial; C9 on C7 equatorial; C13 on C12 axial; C17 on C12 equatorial; N2 on C3 axial; C4 on C3 equatorial; C7 on C12 axial; C13 on C12 equatorial; C16 on C17 equatorial; O18 on C17 axial; hydrogen bond O8-H···N19 1.81 Å; hydrogen bond O18-H···N2 1.69 Å                                   0.046
3          C1-N2-C3-C4 68°; C6-C7-O8-H32 -142°; C6-C7-C9-C10 -154°; C7-C9-C10-O11 35°; C9-C10-O11-H37 3°; N2 on C3 equatorial; S21 on C3 axial; O8 on C7 axial; C9 on C7 equatorial; C13 on C12 axial; C17 on C12 equatorial; N2 on C3 axial; C4 on C3 equatorial; C7 on C12 axial; C13 on C12 equatorial; C16 on C17 equatorial; O18 on C17 axial; hydrogen bond O8-H···N19 1.74 Å; hydrogen bond O11-H···O8 1.87 Å; hydrogen bond O18-H···N2 1.71 Å  0.161
4          C1-N2-C3-C4 68°; C6-C7-O8-H32 -90°; C6-C7-C9-C10 -57°; C7-C9-C10-O11 88°; C9-C10-O11-H37 62°; N2 on C3 equatorial; S21 on C3 axial; O8 on C7 axial; C9 on C7 equatorial; C13 on C12 axial; C17 on C12 equatorial; N2 on C3 axial; C4 on C3 equatorial; C7 on C12 axial; C13 on C12 equatorial; C16 on C17 equatorial; O18 on C17 axial; hydrogen bond O18-H···N2 1.71 Å                                                                     0.212
5          C1-N2-C3-C4 66°; C6-C7-O8-H32 -158°; C6-C7-C9-C10 41°; C7-C9-C10-O11 -170°; C9-C10-O11-H37 -61°; N2 on C3 equatorial; S21 on C3 axial; O8 on C7 axial; C9 on C7 equatorial; C13 on C12 axial; C17 on C12 equatorial; N2 on C3 axial; C4 on C3 equatorial; C7 on C12 axial; C13 on C12 equatorial; C16 on C17 equatorial; O18 on C17 axial; hydrogen bond O8-H···N19 1.80 Å; hydrogen bond O18-H···N2 1.71 Å                                 0.230

CN[C@@]12CCC[C@@](O)(CCO)[C@]13[C@@H](Cl)CC[C@]3(O)NCS2

conformer  shape                                                                                                                                                                                                                                                                                                                                                                                                       energy above the lowest (eV)
1          C1-N2-C3-C4 52°; C6-C7-O8-H32 -50°; C6-C7-C9-C10 -93°; C7-C9-C10-O11 57°; C9-C10-O11-H37 -72°; N2 on C3 axial; S21 on C3 equatorial; O8 on C7 equatorial; C9 on C7 axial; C13 on C12 axial; C17 on C12 equatorial; N2 on C3 axial; C4 on C3 equatorial; C7 on C12 equatorial; C13 on C12 axial; C16 on C17 equatorial; O18 on C17 axial; hydrogen bond O11-H···O8 2.17 Å; hydrogen bond O18-H···N2 1.96 Å   0.000
2          C1-N2-C3-C4 63°; C6-C7-O8-H32 -42°; C6-C7-C9-C10 67°; C7-C9-C10-O11 -49°; C9-C10-O11-H37 76°; N2 on C3 axial; S21 on C3 equatorial; O8 on C7 equatorial; C9 on C7 axial; C13 on C12 axial; C17 on C12 equatorial; N2 on C3 axial; C4 on C3 equatorial; C7 on C12 equatorial; C13 on C12 axial; C16 on C17 equatorial; O18 on C17 axial; hydrogen bond N2-H···O18 2.04 Å; hydrogen bond O11-H···N2 2.01 Å    0.012
3          C1-N2-C3-C4 58°; C6-C7-O8-H32 116°; C6-C7-C9-C10 -76°; C7-C9-C10-O11 -74°; C9-C10-O11-H37 -63°; N2 on C3 axial; S21 on C3 equatorial; O8 on C7 equatorial; C9 on C7 axial; C13 on C12 axial; C17 on C12 equatorial; N2 on C3 axial; C4 on C3 equatorial; C7 on C12 equatorial; C13 on C12 axial; C16 on C17 equatorial; O18 on C17 axial; hydrogen bond N2-H···O18 2.05 Å; hydrogen bond O8-H···O11 1.84 Å  0.062
4          C1-N2-C3-C4 56°; C6-C7-O8-H32 73°; C6-C7-C9-C10 -50°; C7-C9-C10-O11 -60°; C9-C10-O11-H37 174°; hydrogen bond N2-H···O18 2.09 Å; hydrogen bond O8-H···O11 1.86 Å                                                                                                                                                                                                                                             0.088
5          C1-N2-C3-C4 57°; C6-C7-O8-H32 -53°; C6-C7-C9-C10 -56°; C7-C9-C10-O11 -172°; C9-C10-O11-H37 -60°; hydrogen bond N2-H···O18 2.07 Å                                                                                                                                                                                                                                                                            0.109